# Bond dissociation enthalpies, calculated (isolated molecules, 298.15 K, some bonds left out, ±2 kJ/mol)

## CN=C(CC=O)OC

{"bond": "C-H", "radicals_formed": "[CH2]OC(CC=O)=NC + [H]", "bond_dissociation_enthalpy_kj_per_mol": 415.4}
{"bond": "C-O", "radicals_formed": "CN=[C]CC=O + C[O]", "bond_dissociation_enthalpy_kj_per_mol": 397.1}
{"bond": "C-H", "radicals_formed": "CN=C(C[C]=O)OC + [H]", "bond_dissociation_enthalpy_kj_per_mol": 374.6}
{"bond": "C-H", "radicals_formed": "[CH2]N=C(CC=O)OC + [H]", "bond_dissociation_enthalpy_kj_per_mol": 373.2}
{"bond": "C-H", "radicals_formed": "CN=C([CH]C=O)OC + [H]", "bond_dissociation_enthalpy_kj_per_mol": 368.4}
{"bond": "C-C", "radicals_formed": "CN=[C]OC + [CH2]C=O", "bond_dissociation_enthalpy_kj_per_mol": 356.7}
{"bond": "C-N", "radicals_formed": "[CH3] + COC(=[N])CC=O", "bond_dissociation_enthalpy_kj_per_mol": 334.8}
{"bond": "C-C", "radicals_formed": "[CH2]C(=NC)OC + [CH]=O", "bond_dissociation_enthalpy_kj_per_mol": 315.3}
{"bond": "C-O", "radicals_formed": "CN=C([O])CC=O + [CH3]", "bond_dissociation_enthalpy_kj_per_mol": 296.3}

## COc1nnno1

{"bond": "C-H", "radicals_formed": "[CH2]Oc1nnno1 + [H]", "bond_dissociation_enthalpy_kj_per_mol": 424.8}
{"bond": "C-O", "radicals_formed": "[CH3] + [O]c1nnno1", "bond_dissociation_enthalpy_kj_per_mol": 312.8}

## CN(C)c1ccc2cc(Br)oc2c1

{"bond": "C-H", "radicals_formed": "CN(C)c1ccc2[c]c(Br)oc2c1 + [H]", "bond_dissociation_enthalpy_kj_per_mol": 506.1}
{"bond": "C-H", "radicals_formed": "CN(C)c1[c]c2oc(Br)cc2cc1 + [H]", "bond_dissociation_enthalpy_kj_per_mol": 478.0}
{"bond": "C-H", "radicals_formed": "CN(C)c1c[c]c2cc(Br)oc2c1 + [H]", "bond_dissociation_enthalpy_kj_per_mol": 473.9}
{"bond": "C-H", "radicals_formed": "CN(C)c1[c]cc2cc(Br)oc2c1 + [H]", "bond_dissociation_enthalpy_kj_per_mol": 466.8}
{"bond": "C-N", "radicals_formed": "C[N]C + Brc1cc2cc[c]cc2o1", "bond_dissociation_enthalpy_kj_per_mol": 395.2}
{"bond": "C-H", "radicals_formed": "[CH2]N(C)c1ccc2cc(Br)oc2c1 + [H]", "bond_dissociation_enthalpy_kj_per_mol": 376.9}
{"bond": "C-Br", "radicals_formed": "CN(C)c1ccc2c[c]oc2c1 + [Br]", "bond_dissociation_enthalpy_kj_per_mol": 361.1}
{"bond": "C-N", "radicals_formed": "[CH3] + C[N]c1ccc2cc(Br)oc2c1", "bond_dissociation_enthalpy_kj_per_mol": 283.6}

## CNC(Sc1ccccc1)N(C)c1cnnnc1

{"bond": "C-H", "radicals_formed": "CNC(Sc1c[c]ccc1)N(C)c1cnnnc1 + [H]", "bond_dissociation_enthalpy_kj_per_mol": 472.6}
{"bond": "C-H", "radicals_formed": "CNC(Sc1cc[c]cc1)N(C)c1cnnnc1 + [H]", "bond_dissociation_enthalpy_kj_per_mol": 472.5}
{"bond": "C-H", "radicals_formed": "CNC(Sc1[c]cccc1)N(C)c1cnnnc1 + [H]", "bond_dissociation_enthalpy_kj_per_mol": 469.2}
{"bond": "C-H", "radicals_formed": "CNC(Sc1ccccc1)N(C)c1[c]nnnc1 + [H]", "bond_dissociation_enthalpy_kj_per_mol": 429.0}
{"bond": "N-H", "radicals_formed": "C[N]C(Sc1ccccc1)N(C)c1cnnnc1 + [H]", "bond_dissociation_enthalpy_kj_per_mol": 397.0}
{"bond": "C-H", "radicals_formed": "[CH2]NC(Sc1ccccc1)N(C)c1cnnnc1 + [H]", "bond_dissociation_enthalpy_kj_per_mol": 389.6}
{"bond": "C-H", "radicals_formed": "[CH2]N(c1cnnnc1)C(NC)Sc1ccccc1 + [H]", "bond_dissociation_enthalpy_kj_per_mol": 386.6}
{"bond": "C-S", "radicals_formed": "CNC([S])N(C)c1cnnnc1 + [c]1ccccc1", "bond_dissociation_enthalpy_kj_per_mol": 374.8}
{"bond": "C-H", "radicals_formed": "CN[C](Sc1ccccc1)N(C)c1cnnnc1 + [H]", "bond_dissociation_enthalpy_kj_per_mol": 356.1}
{"bond": "C-N", "radicals_formed": "[CH3] + CN(c1cnnnc1)C([NH])Sc1ccccc1", "bond_dissociation_enthalpy_kj_per_mol": 336.5}
{"bond": "C-N", "radicals_formed": "CNC([N]c1cnnnc1)Sc1ccccc1 + [CH3]", "bond_dissociation_enthalpy_kj_per_mol": 316.4}
{"bond": "C-N", "radicals_formed": "C[NH] + CN([CH]Sc1ccccc1)c1cnnnc1", "bond_dissociation_enthalpy_kj_per_mol": 315.0}
{"bond": "C-N", "radicals_formed": "CN[CH]Sc1ccccc1 + C[N]c1cnnnc1", "bond_dissociation_enthalpy_kj_per_mol": 290.7}
{"bond": "C-S", "radicals_formed": "CN[CH]N(C)c1cnnnc1 + [S]c1ccccc1", "bond_dissociation_enthalpy_kj_per_mol": 251.3}